# Calculated isomers of C10H14N4OS (gas phase, 298.15 K, ±1.1 kJ/mol)

isomer: enthalpy above the lowest of these (kJ/mol)
CC(=O)N(CN)[C@H]1C[C@@H]1Sc1cnccn1: 0
CC(=O)N(CN)[C@H]1C[C@H]1Sc1cnccn1: 8